## Calculated vibrations (gas phase, harmonic)

### C/N=C/S, C2H5NS

Harmonic vibrations (cm^-1): 187, 238, 279, 361, 444, 778, 922, 960, 1045, 1136, 1158, 1352, 1444, 1489, 1509, 1678, 2704, 3001, 3036, 3096, 3119
Zero-point energy: 1.856 eV
Entropy at 298.15 K (vibrations below 60 cm^-1 counted as 60): 300.0 J/(mol K)
Rotational constants (GHz): 42.145, 2.633, 2.517

### CCOC(=O)NCN, C4H10N2O2

Harmonic vibrations (cm^-1): 61, 65, 112, 116, 197, 245, 339, 376, 382, 431, 456, 572, 694, 795, 806, 862, 873, 918, 994, 1049, 1123, 1133, 1154, 1208, 1245, 1297, 1343, 1402, 1405, 1420, 1428, 1491, 1495, 1500, 1514, 1546, 1669, 1778, 3050, 3085, 3088, 3126, 3133, 3142, 3153, 3511, 3600, 3658
Zero-point energy: 4.218 eV
Entropy at 298.15 K (vibrations below 60 cm^-1 counted as 60): 397.3 J/(mol K)
Rotational constants (GHz): 5.766, 1.005, 0.962